Computed geometry (isolated molecules, Å, at the energy minimum)

26
C10H14OS
O 1.520 -1.984 -0.367
H -1.055 -3.439 1.527
C 1.472 0.902 -0.349
H -2.535 3.233 0.150
H -0.198 2.733 0.758
H 1.033 0.525 1.732
C 0.847 -1.329 0.693
C -0.555 0.567 -1.812
H 1.929 -2.316 2.268
C 0.893 -2.157 1.968
S 0.207 -3.824 1.750
H 0.371 -1.650 2.777
C -2.592 1.806 -1.454
H -3.615 2.026 -1.723
C -1.873 0.848 -2.160
H 0.002 -0.185 -2.357
H 1.981 0.390 -1.165
C 0.064 1.238 -0.759
H 1.192 -2.890 -0.388
C -1.985 2.482 -0.401
H 2.023 1.822 -0.144
H -2.337 0.320 -2.982
C 1.521 0.014 0.898
C -0.668 2.198 -0.059
H -0.204 -1.168 0.422
H 2.562 -0.163 1.178
SMILES: O[C@@H](CS)CCc1ccccc1

14
C3H8OS2
C -0.442 -1.345 0.580
H 1.133 -0.763 -0.715
H -0.903 0.243 -1.679
H -0.882 -0.111 2.532
H 1.376 1.338 -2.341
O 1.120 0.371 1.008
C -0.384 0.739 -0.861
H -0.966 -1.896 -0.200
S -1.725 -0.737 1.705
C 0.421 -0.261 -0.045
H 0.201 -2.041 1.113
H 1.534 1.159 0.637
H -1.124 1.219 -0.224
S 0.641 2.086 -1.509
SMILES: OC(CS)CS

26
C10H14O2
C -0.669 0.403 -1.300
H -1.295 2.106 -0.207
H 2.368 0.352 4.021
H -1.405 0.299 -3.083
C 1.926 1.402 2.199
H 1.104 -1.403 -2.431
H 0.095 -2.851 -2.258
C 1.011 1.583 1.169
O -0.621 -1.426 -3.587
H 0.352 0.757 -1.503
O -1.548 0.861 -2.314
H 0.253 -0.935 3.988
H 1.220 2.298 0.383
C 1.659 0.492 3.218
C -1.148 1.045 -0.002
H -0.133 -1.772 -4.335
H -1.671 -1.483 -1.167
C -0.642 -1.118 -1.219
C 0.073 -1.766 -2.383
C -0.185 0.862 1.136
H -0.131 -1.420 -0.302
C -0.440 -0.046 2.163
H 2.844 1.972 2.209
H -2.124 0.626 0.250
C 0.472 -0.230 3.198
H -1.365 -0.609 2.154
SMILES: OCC[C@@H](O)Cc1ccccc1